**Calculated enthalpies of homolysis (gas phase, 298.15 K, ±0.02 eV)**

**COC(=O)CC=CBr**

bond	radicals formed	enthalpy of homolysis (eV)
C-C	CO[C]=O + [CH2]C=CBr	3.377
C-H	COC(=O)[CH]C=CBr + [H]	3.524
C-Br	[CH]=CCC(=O)OC + [Br]	3.527
C-O	[CH3] + [O]C(=O)CC=CBr	3.847
C-C	[CH2]C(=O)OC + [CH]=CBr	4.189
C-H	[CH2]OC(=O)CC=CBr + [H]	4.322
C-O	C[O] + O=[C]CC=CBr	4.375
C-H	COC(=O)C[C]=CBr + [H]	4.715
C-H	COC(=O)CC=[C]Br + [H]	4.752

**COC(=O)CC=CC#N**

bond	radicals formed	enthalpy of homolysis (eV)
C-C	CO[C]=O + [CH2]C=CC#N	3.306
C-H	COC(=O)[CH]C=CC#N + [H]	3.526
C-O	[CH3] + N#CC=CCC([O])=O	3.877
C-H	[CH2]OC(=O)CC=CC#N + [H]	4.330
C-C	[CH2]C(=O)OC + [CH]=CC#N	4.351
C-O	C[O] + N#CC=CC[C]=O	4.382
C-H	COC(=O)CC=[C]C#N + [H]	4.676
C-H	COC(=O)C[C]=CC#N + [H]	4.857
C-C	[CH]=CCC(=O)OC + [C]#N	5.774

**COC(=O)CC=CC(C)(C)C**

bond	radicals formed	enthalpy of homolysis (eV)
C-C	COC(=O)CC=C[C](C)C + [CH3]	3.183
C-C	CO[C]=O + [CH2]C=CC(C)(C)C	3.434
C-H	COC(=O)[CH]C=CC(C)(C)C + [H]	3.511
C-O	[CH3] + CC(C)(C)C=CCC([O])=O	3.789
C-C	[CH2]C(=O)OC + [CH]=CC(C)(C)C	4.185
C-C	[CH]=CCC(=O)OC + C[C](C)C	4.266
C-H	[CH2]OC(=O)CC=CC(C)(C)C + [H]	4.312
C-O	C[O] + CC(C)(C)C=CC[C]=O	4.332
C-H	[CH2]C(C)(C)C=CCC(=O)OC + [H]	4.451
C-H	COC(=O)CC=[C]C(C)(C)C + [H]	4.696
C-H	COC(=O)C[C]=CC(C)(C)C + [H]	4.743

**COC(=O)CC=CC(C)=O**

bond	radicals formed	enthalpy of homolysis (eV)
C-C	CO[C]=O + [CH2]C=CC(C)=O	3.296
C-H	COC(=O)[CH]C=CC(C)=O + [H]	3.488
C-C	COC(=O)CC=C[C]=O + [CH3]	3.674
C-O	[CH3] + CC(=O)C=CCC([O])=O	3.853
C-C	[CH]=CCC(=O)OC + C[C]=O	4.191
C-H	[CH2]C(=O)C=CCC(=O)OC + [H]	4.193
C-C	[CH2]C(=O)OC + [CH]=CC(C)=O	4.207
C-H	[CH2]OC(=O)CC=CC(C)=O + [H]	4.326
C-O	C[O] + CC(=O)C=CC[C]=O	4.366
C-H	COC(=O)C[C]=CC(C)=O + [H]	4.748
C-H	COC(=O)CC=[C]C(C)=O + [H]	4.793